**Car cut from germanium, Ge64H68, heated, 1.5 ps at each temperature, calculated**

{"temperature (K)": "300", "bonds left from before heating": "100%", "pieces": "1", "outcome": "holds its shape"}
{"temperature (K)": "700", "bonds left from before heating": "100%", "pieces": "1", "outcome": "holds its shape"}
{"temperature (K)": "1100", "bonds left from before heating": "100%", "pieces": "1", "outcome": "holds its shape"}
{"temperature (K)": "1600", "bonds left from before heating": "100%", "pieces": "1", "outcome": "holds its shape"}
{"temperature (K)": "2200", "bonds left from before heating": "94%", "pieces": "2", "outcome": "loses a piece"}

Pieces at the end of 2200 K: Ge64H66 and H2

---

**Octopus cut from copper, Cu62**

Root-mean-square spreads of the atoms along three axes (Å): as cut 4.9 × 4.2 × 2.0, relaxed 3.1 × 2.4 × 1.9

Energy released: 52.4 eV, error not measured